A relaxed molecule: calculated positions (Å); atoms in no particular order

C1: at (-1.343, 0.934, 1.506)
C2: at (-0.472, -1.253, 0.993)
F3: at (2.947, -2.478, -1.694)
H4: at (-0.318, -2.287, 1.273)
C5: at (-1.137, -0.393, 1.860)
H6: at (2.625, -0.617, -1.009)
H7: at (-1.495, -0.758, 2.812)
F8: at (-0.138, 3.270, -0.938)
H9: at (-1.853, 1.609, 2.178)
C10: at (-0.004, -0.799, -0.239)
H11: at (2.458, -1.928, 0.175)
H12: at (-2.072, 2.943, -0.677)
C13: at (0.766, -1.713, -1.152)
H14: at (0.602, -1.441, -2.195)
F15: at (-1.183, 3.631, 0.952)
H16: at (0.149, 0.905, -1.537)
C17: at (-1.135, 2.815, -0.134)
C18: at (2.248, -1.627, -0.851)
H19: at (0.440, -2.745, -1.021)
C20: at (-0.874, 1.397, 0.281)
C21: at (-0.212, 0.534, -0.586)

Bonds of each atom but hydrogen, with their lengths:
C1: C5 1.389, H9 1.080, C20 1.391
C2: H4 1.082, C5 1.391, C10 1.394
F3: C18 1.387
C5: C1 1.389, C2 1.391, H7 1.081
F8: C17 1.359
C10: C2 1.394, C13 1.504, C21 1.393
C13: C10 1.504, H14 1.090, C18 1.515, H19 1.090
F15: C17 1.359
C17: F8 1.359, H12 1.091, F15 1.359, C20 1.500
C18: F3 1.387, H6 1.090, H11 1.090, C13 1.515
C20: C1 1.391, C17 1.500, C21 1.391
C21: C10 1.393, H16 1.083, C20 1.391

Aromatic bonds: C1:C5, C1:C20, C2:C5, C2:C10, C10:C21, C20:C21

SMILES: FCCc1cccc(C(F)F)c1

Atoms in the order of the SMILES: F3, C18, C13, C10, C2, C5, C1, C20, C17, F8, F15, C21